Deprotonation enthalpies, computed (gas phase, 298.15 K, ±0.5 kcal/mol)

Cn1ncc(NO)n1:

ion formed: atom | deprotonation enthalpy (kcal/mol)
- Cn1ncc([N-]O)n1: N | 356.7
- Cn1ncc(N[O-])n1: O | 364.9

OCC1COC(Cc2ccccc2)C1:

- [O-]CC1COC(Cc2ccccc2)C1: O | 369.4